Computed forces (kcal/mol/Å, ±0.2) and positions (Å), distorted molecules. Atoms in the order of the SMILES, hydrogens last

**N#Cc1ccc([C@@H]2C=C(CO)C2)cc1**

Energy above the relaxed shape: 8.3 kcal/mol

atom Fx Fy Fz x y z
N1 8.2 23.6 -1.7 -2.475 -5.453 0.059
C2 -14.9 -48.0 3.3 -2.011 -4.391 -0.092
C3 10.4 40.9 6.3 -1.409 -3.145 -0.313
C4 -20.5 -19.6 -54.0 -1.466 -2.517 -1.543
C5 -4.3 -2.6 -23.9 -0.921 -1.245 -1.739
C6 11.2 26.4 9.4 -0.297 -0.593 -0.703
C7 -14.5 -27.3 60.7 0.286 0.808 -0.923
C8 -55.6 19.8 -18.2 1.546 1.134 -0.107
C9 8.3 7.9 10.4 0.947 2.134 0.550
C10 -2.1 19.8 -12.3 1.448 3.115 1.553
O11 -5.3 -1.3 -4.2 2.847 3.014 1.784
C12 23.9 -5.9 -20.4 -0.430 1.960 -0.057
C13 -4.1 9.2 -28.0 -0.245 -1.205 0.567
C14 -5.9 -38.0 14.3 -0.806 -2.432 0.747
H15 16.4 19.7 35.4 -1.944 -3.055 -2.436
H16 -0.4 -12.6 20.6 -0.967 -0.758 -2.740
H17 4.1 9.5 -36.4 0.308 1.019 -1.946
H18 39.8 -15.0 2.1 2.498 0.735 -0.160
H19 3.4 -17.2 3.9 1.181 4.156 1.223
H20 6.5 -0.9 5.4 0.914 2.963 2.489
H21 -6.2 -1.1 8.3 3.297 3.132 0.935
H22 -0.4 -2.2 6.6 -0.797 2.785 -0.678
H23 -7.0 -2.4 1.6 -1.183 1.600 0.628
H24 9.2 8.8 15.2 0.226 -0.701 1.370
H25 -0.3 8.5 -4.1 -0.756 -2.950 1.707

**Br[C@@H](C[C@@H]1CO1)[C@H]1CO1**

Energy above the relaxed shape: 190.5 kcal/mol

atom Fx Fy Fz x y z
Br1 37.7 -100.2 61.5 -0.122 -2.300 0.894
C2 -22.5 177.6 -110.2 -0.667 -1.064 -0.162
C3 -133.7 -159.7 63.6 -0.922 0.324 0.516
C4 255.8 75.8 219.8 0.054 0.574 1.342
C5 -184.6 95.1 81.4 0.623 2.067 1.800
O6 116.3 -69.6 -138.9 1.178 1.392 0.923
C7 -23.8 13.3 216.0 0.351 -0.594 -1.341
C8 25.2 -180.1 -255.7 0.143 -1.193 -2.449
O9 -22.6 -16.7 -11.5 -0.045 0.243 -2.370
H10 -26.6 -23.1 -13.9 -1.574 -1.243 -0.660
H11 3.4 20.9 -75.6 -1.641 0.027 1.546
H12 -40.9 65.1 -62.3 -1.126 1.145 -0.004
H13 -62.4 47.6 -45.3 0.675 -0.238 2.068
H14 4.6 -18.5 -23.8 0.994 2.372 2.816
H15 51.2 -58.1 26.8 -0.187 3.030 1.374
H16 56.7 18.1 17.2 1.277 -0.513 -0.913
H17 -86.9 35.3 38.2 1.326 -1.630 -3.124
H18 53.1 77.0 12.7 -0.748 -2.103 -2.665

**C=CCO/C=C\CC#N**

Energy above the relaxed shape: 8.0 kcal/mol

atom Fx Fy Fz x y z
C1 42.7 59.4 10.2 -1.989 1.105 0.557
C2 -130.0 -66.9 13.3 -2.367 -0.069 0.214
C3 25.2 -4.9 -9.1 -1.685 -1.176 -0.436
O4 11.4 -6.1 -4.7 -0.328 -0.831 -0.666
C5 0.0 -0.3 -1.4 0.470 -0.915 0.429
C6 0.2 -0.3 1.0 1.702 -0.409 0.444
C7 0.0 -0.4 -0.2 2.295 0.324 -0.724
C8 -0.4 -1.1 -0.5 2.755 1.664 -0.347
N9 0.4 1.3 0.5 3.119 2.715 -0.035
H10 2.9 7.9 2.2 -0.966 1.378 0.349
H11 -1.8 -3.7 -1.0 -2.617 1.839 1.038
H12 53.5 11.5 -11.9 -3.502 -0.344 0.454
H13 -1.9 1.3 0.6 -2.104 -1.392 -1.418
H14 -1.9 2.0 1.4 -1.735 -2.100 0.151
H15 0.1 0.0 0.0 0.052 -1.433 1.284
H16 -0.3 0.2 -0.5 2.295 -0.535 1.338
H17 -0.1 0.0 -0.1 1.557 0.421 -1.518
H18 0.1 0.1 0.0 3.149 -0.217 -1.134